# Geometry, computed (gas phase, Å, at the energy minimum)

21
C8H9NO2S
H 0.814 0.308 -1.056
C -0.886 0.069 0.878
C -1.530 0.567 -0.373
C -2.344 1.982 -2.032
H -1.487 2.704 -0.118
H -1.378 -0.829 1.252
H -2.598 2.921 -2.499
H -3.008 0.559 -3.572
H 3.040 -0.192 1.541
C 2.773 -2.224 0.951
O 1.065 -0.760 1.877
C -1.746 1.865 -0.747
O 3.900 -2.594 0.752
C 2.458 -1.055 1.858
C 0.584 -0.244 0.724
H -0.984 0.821 1.662
H 1.900 -2.739 0.516
N 1.337 -0.086 -0.280
S -2.056 -0.516 -1.602
C -2.567 0.768 -2.612
H 2.714 -1.324 2.880

Structure: N=C(Cc1cccs1)OCC=O